Tautomers, calculated (gas phase, 298.15 K, machine-learned potential, ±1.7 kJ/mol)

tautomer A	tautomer B	ΔH (A to B) (kJ/mol)	ΔG (A to B) (kJ/mol)	B at equilibrium (%)
O=C1CC(O)CCN1F	OC1=CC(O)CCN1F	63.0	61.5	<1